**Reaction thermochemistry, calculated (gas phase, 298.15 K, ±0.03 eV)**

reaction	ΔH (eV)	Gibbs energy of reaction (eV)
CC(=O)NC1C(=O)OCC1CN + ClCl (chlorine) -> CC(=O)NC1C(=O)OCC1(Cl)CN + Cl (hydrogen chloride)	-1.361	-1.324
CC(=O)NC1COC(=O)C1C#N + O (water) -> CC(=O)O (acetic acid) + N#CC1C(=O)OCC1N	0.180	0.121
CC(=O)NC1COC(=O)C1S + O (water) -> CC(=O)O (acetic acid) + NC1COC(=O)C1S	0.256	0.188